Calculated conformers of C[C@H]1C[C@H](C(F)(F)F)[C@H](Cc2cnncn2)O1 (isolated molecules, atoms numbered as in the SMILES, hydrogens last, from a machine-learned potential, ±0.4 kJ/mol)

conformer: shape | energy above the lowest (kJ/mol)
1: C3-C4-C5-F6 -62°; C4-C9-C10-C11 178°; C9-C10-C11-C12 101° | 0.0
2: C3-C4-C5-F6 59°; C4-C9-C10-C11 66°; C9-C10-C11-C12 -172° | 1.4
3: C3-C4-C5-F6 -173°; C4-C9-C10-C11 -173°; C9-C10-C11-C12 104° | 1.5
4: C3-C4-C5-F6 -172°; C4-C9-C10-C11 -166°; C9-C10-C11-C12 -78° | 2.8
5: C3-C4-C5-F6 65°; C4-C9-C10-C11 87°; C9-C10-C11-C12 -134° | 6.8